Heats of reaction, calculated (gas phase, 298.15 K, from a machine-learned potential, ±4 kJ/mol):

reaction: type, heat of reaction (kJ/mol), ΔG (kJ/mol)
Cc1cc(C(C)c2ccc3cocc3c2)cc(P(C)C)c1 + ClCl (chlorine) ⇌ Cc1cc(C(C)c2ccc3c(Cl)occ3c2)cc(P(C)C)c1 + Cl (hydrogen chloride): chlorination of the aromatic ring, -113.7, -111.8
Cc1cc(C(F)(F)C(N)=O)c(C)nc1F + ClCl (chlorine) ⇌ Cc1nc(F)c(C)c(Cl)c1C(F)(F)C(N)=O + Cl (hydrogen chloride): chlorination of the aromatic ring, -102.6, -96.6
Cc1cc(C(F)(F)F)c(NCC=NO)[nH]1 + O[N+](=O)[O-] (nitric acid) ⇌ Cc1[nH]c(NCC=NO)c(C(F)(F)F)c1[N+](=O)[O-] + O (water): nitration of the aromatic ring with nitric acid, -116.6, -107.9
Cc1cc(C(F)F)c(OC(CO)c2nccnn2)nc1S(C)(=O)=O + ClCl (chlorine) ⇌ CS(=O)(=O)c1nc(OC(CO)c2nccnn2)c(C(F)F)cc1CCl + Cl (hydrogen chloride): chlorination of a saturated carbon, -105.9, -102.0
Cc1cc(C(N)=O)nnc1O + ClCl (chlorine) ⇌ Cc1c(O)nnc(C(N)=O)c1Cl + Cl (hydrogen chloride): chlorination of the aromatic ring, -92.9, -90.4
Cc1cc(C(O)c2c(S)cccc2OCS(N)(=O)=O)n[nH]1 + O[N+](=O)[O-] (nitric acid) ⇌ Cc1cc(C(O)c2c(S)cc([N+](=O)[O-])cc2OCS(N)(=O)=O)n[nH]1 + O (water): nitration of the aromatic ring with nitric acid, -117.7, -111.3